**Enthalpies of isomers, calculated (gas phase, 298.15 K)**

**C11H13NO3 (±0.7 kcal/mol)**

isomer: relative enthalpy (kcal/mol)
- CCO[C@]1(C#N)c2cc(C)oc2[C@@H]1OC: 105.3
- O=[N+]([O-])c1ccc([C@H](O)CC2CC2)cc1: 105.2
- COc1ccc(COCOCC#N)cc1: 63.0
- O=CCNC(=O)OCCc1ccccc1: 18.2
- CC(=O)Oc1cccc(CCC(N)=O)c1: 0.0

**C14H23N2O4PS (±0.3 kcal/mol)**

- C[C@H]1C[C@H]1S(=O)(=O)C[P@](C)[C@]1(O)c2ocnc2C[C@@H]1N(C)C: 3.0
- C[C@H]1C[C@H]1S(=O)(=O)C[P@](C)[C@]1(O)c2ocnc2C[C@H]1N(C)C: 1.0
- C[C@H]1C[C@H]1S(=O)(=O)C[P@@](C)[C@@]1(O)c2ocnc2C[C@H]1N(C)C: 0.7
- C[C@H]1C[C@H]1S(=O)(=O)C[P@](C)[C@@]1(O)c2ocnc2C[C@@H]1N(C)C: 0.0

**C6H12N2O (±0.19 kcal/mol)**

- CN(C)/C=C\CC(N)=O: 3.6
- CN(C)/C=C/CC(N)=O: 0.0

**C8H12 (±0.18 kcal/mol)**

- C=CC/C=C\C1CC1: 0.4
- C=CC/C=C/C1CC1: 0.0

**C15H18N2O2 (±0.3 kcal/mol)**

- O/N=C/c1ccccc1/C=C\[C@H]1CCC[C@H]1/C=N/O: 3.7
- O/N=C\[C@H]1CCC[C@H]1/C=C/c1ccccc1/C=N/O: 2.4
- O/N=C/c1ccccc1/C=C/[C@H]1CCC[C@@H]1/C=N/O: 0.2
- O/N=C/c1ccccc1/C=C/[C@H]1CCC[C@H]1/C=N/O: 0.0

**C7H15N3O3 (±0.2 kcal/mol)**

- CO[C@]1(NN)CCCC[C@H]1[N+](=O)[O-]: 2.1
- CO[C@]1(NN)CCCC[C@@H]1[N+](=O)[O-]: 0.0